Calculated positions (Å) and forces (kcal/mol/Å, ±0.2), distorted molecules. Atoms in the order of the SMILES, hydrogens last

## CC(=O)CCCCc1ccc(C(F)(F)F)cc1

Energy above the relaxed shape: 6.0 kcal/mol

32
positions, forces
C -1.528 0.876 1.842 -0.2 -0.5 -1.1
C -1.317 -0.605 1.678 -1.3 -0.1 -0.1
O -2.198 -1.344 1.291 1.1 0.6 0.3
C 0.060 -1.120 2.039 0.1 -0.8 -0.1
C 0.345 -2.543 1.579 0.3 0.2 -0.2
C 0.315 -2.771 0.068 -0.3 0.4 0.2
C 1.290 -1.910 -0.742 -0.3 -0.2 0.4
C 0.846 -0.491 -0.996 -0.2 0.6 -0.1
C -0.412 -0.220 -1.540 0.7 0.0 -0.5
C -0.813 1.083 -1.803 -1.4 -0.4 -0.1
C 0.046 2.140 -1.521 -5.2 5.8 6.2
C -0.417 3.548 -1.742 -22.5 19.3 29.9
F -1.202 4.046 -0.592 41.0 -24.9 -60.6
F -1.204 3.653 -2.817 1.3 2.5 15.9
F 0.604 4.395 -1.909 -13.7 -4.0 8.7
C 1.303 1.892 -0.983 0.7 1.2 0.5
C 1.695 0.584 -0.729 -0.7 -0.1 -0.7
H -1.202 1.199 2.830 0.2 0.3 0.7
H -0.916 1.407 1.110 -0.2 0.2 0.2
H -2.574 1.126 1.691 0.2 0.0 0.0
H 0.130 -1.065 3.131 -0.1 0.2 0.1
H 0.801 -0.412 1.664 0.2 0.1 0.0
H -0.385 -3.210 2.037 0.0 -0.1 0.1
H 1.327 -2.834 1.961 -0.1 0.1 0.0
H 0.561 -3.819 -0.111 0.1 -0.3 -0.1
H -0.701 -2.629 -0.298 -0.1 0.0 0.1
H 2.266 -1.896 -0.250 0.2 0.1 0.0
H 1.444 -2.387 -1.713 0.0 -0.1 -0.2
H -1.090 -1.033 -1.758 -0.2 0.0 -0.1
H -1.789 1.277 -2.223 0.0 0.0 0.3
H 1.971 2.714 -0.771 -0.2 -0.2 0.3
H 2.675 0.393 -0.313 0.5 0.1 0.1

## CC(=O)C[C@H]1NC(=O)[C@H]1[S@@](C)=O

Energy above the relaxed shape: 13.2 kcal/mol

23
positions, forces
C 2.107 1.309 2.772 23.4 73.2 -15.5
C 1.860 1.187 1.290 4.4 4.0 4.4
O 2.747 1.376 0.485 0.9 -0.2 -3.7
C 0.469 0.813 0.863 -6.6 -19.6 24.1
C 0.320 0.756 -0.621 -5.1 -86.8 17.6
N 1.147 -0.313 -1.226 -6.2 -12.7 -15.5
C 0.127 -0.966 -1.866 3.7 -11.8 10.9
O 0.063 -1.948 -2.573 2.3 16.3 6.6
C -0.922 -0.012 -1.243 22.7 20.3 -4.1
S -2.082 -0.730 -0.072 -52.4 46.6 -56.7
C -3.011 -1.646 -1.375 63.9 -44.6 22.9
O -1.412 -1.710 0.713 39.2 -52.3 42.0
H 1.423 2.061 3.216 4.2 -9.3 -7.7
H 3.146 1.713 2.930 -23.3 -17.0 -2.8
H 1.935 0.423 3.268 -4.6 -47.0 24.4
H 0.244 -0.175 1.347 1.6 16.8 -11.2
H -0.226 1.525 1.303 -3.5 3.0 2.0
H 0.552 1.648 -1.039 7.0 66.5 -32.3
H 2.147 -0.458 -1.316 -6.5 7.4 3.4
H -1.420 0.604 -1.990 -8.7 -3.3 2.0
H -3.691 -2.275 -0.824 -10.6 0.7 0.5
H -2.239 -2.328 -1.877 -23.9 23.7 14.0
H -3.445 -1.001 -2.064 -22.0 25.9 -25.2

## OB(O)CO/C=C/CF

Energy above the relaxed shape: 63.6 kcal/mol

17
positions, forces
O -1.544 -1.219 1.467 5.7 55.3 -38.8
B -0.311 -0.628 1.965 -145.0 27.4 -95.7
O 0.404 -1.379 2.668 144.9 104.8 40.5
C 0.009 0.823 1.596 33.2 39.8 -93.6
O -0.814 1.549 0.431 45.3 -88.2 -9.0
C -0.479 0.971 -0.835 -132.3 142.6 107.0
C 0.455 0.235 -1.164 120.0 -108.3 -15.3
C 0.662 -0.082 -2.518 15.9 -54.3 -85.9
F 0.175 -1.385 -2.933 3.1 5.3 21.9
H -2.028 -0.660 0.722 40.6 -36.5 61.0
H 0.071 -2.150 2.812 -69.5 -171.4 32.5
H 1.096 0.975 1.319 -24.7 -6.3 5.0
H -0.215 1.614 2.185 -9.5 38.0 71.7
H -1.171 1.463 -1.470 -6.1 0.3 -27.2
H 1.172 -0.319 -0.613 3.6 2.8 35.5
H 0.127 0.506 -3.174 -25.7 40.8 -28.1
H 1.682 -0.133 -2.918 0.5 7.8 18.7

## N#CCC(=S)C[C@H]1CO1

Energy above the relaxed shape: 5.5 kcal/mol

16
positions, forces
N 0.959 -1.105 3.006 -35.1 10.1 -24.2
C 0.028 -0.864 2.333 60.7 -19.9 41.2
C -1.061 -0.566 1.475 -35.5 28.7 -20.9
C -0.887 0.783 0.766 -12.6 8.4 30.5
S -2.001 1.967 0.892 5.5 -10.0 -3.3
C 0.362 0.929 -0.007 -0.2 11.4 -17.6
C 0.130 0.299 -1.349 -17.1 17.4 -32.3
C 1.158 -0.496 -2.002 13.5 -8.3 -55.7
O 0.037 -1.119 -1.401 -2.4 -8.9 13.0
H -2.006 -0.542 2.024 4.1 -2.8 -1.2
H -1.130 -1.271 0.663 1.2 -15.7 -3.2
H 0.577 1.990 -0.157 0.8 -4.4 0.7
H 1.201 0.443 0.455 7.9 -5.2 9.1
H -0.632 0.809 -1.994 17.5 -10.2 15.8
H 1.192 -0.626 -3.145 -3.5 10.6 43.0
H 2.128 -0.640 -1.536 -4.8 -1.2 4.9